Relaxed molecules: computed positions (Å); atoms in no particular order

atom x y z
H1 -0.033 -1.852 -0.825
H2 0.003 1.224 -2.814
O3 -1.599 0.058 -1.241
C4 0.660 -0.877 1.538
H5 -1.368 -1.000 0.807
H6 -0.961 2.646 0.552
H7 -0.218 2.742 -1.911
C8 -0.900 0.989 -0.897
C9 -0.951 1.557 0.501
H10 1.520 -2.555 -0.302
H11 1.475 -1.334 -1.592
H12 -1.209 -0.876 2.567
C13 1.026 -1.646 -0.654
C14 0.046 1.687 -1.834
H15 1.055 1.628 -1.428
O16 1.213 -0.590 0.268
C17 -0.819 -0.520 1.615
H18 1.213 -0.279 2.262
H19 0.798 -1.935 1.779
N20 -0.948 0.932 1.607

SMILES: COCC/N=C\C(C)=O

---

atom x y z
H1 -1.865 0.717 3.184
C2 1.263 0.864 -3.310
H3 -0.540 -1.777 -1.836
H4 0.592 1.694 -3.087
C5 -0.041 -0.814 -1.859
H6 0.015 1.312 1.557
C7 0.014 -0.044 -0.760
C8 -0.563 -0.420 0.515
H9 0.514 0.918 -0.799
H10 1.625 0.952 -4.329
H11 0.640 -0.638 3.815
C12 0.543 -0.454 -3.165
N13 -0.057 0.081 3.963
C14 -0.501 0.359 1.604
O15 0.439 -1.221 -4.104
H16 2.101 0.921 -2.616
H17 -0.460 -0.081 4.876
C18 -1.087 -0.005 2.927
H19 -1.065 -1.380 0.569
H20 -1.568 -0.987 2.853

SMILES: CC(=O)/C=C/C=C/CN